Bond lengths and angles of C[Si](C)(C)N(C(=O)[C@H]1CC[C@@H]2CC[C@@H]21)C1CCCCC1, computed (gas phase, atoms numbered as in the SMILES, hydrogens last)

| bond | length (Å) |
| --- | --- |
| C1-Si2 | 1.863 |
| Si2-C3 | 1.862 |
| Si2-C4 | 1.876 |
| Si2-N5 | 1.794 |
| N5-C6 | 1.370 |
| C6=O7 | 1.230 |
| C6-C8 | 1.519 |
| C8-C9 | 1.547 |
| C9-C10 | 1.532 |
| C10-C11 | 1.525 |
| C11-C12 | 1.549 |
| C12-C13 | 1.548 |
| C13-C14 | 1.549 |
| N5-C15 | 1.469 |
| C15-C16 | 1.529 |
| C16-C17 | 1.526 |
| C17-C18 | 1.525 |
| C18-C19 | 1.525 |
| C19-C20 | 1.526 |
| C14-C8 | 1.529 |
| C20-C15 | 1.526 |
| C14-C11 | 1.561 |
| C1-H21 | 1.092 |
| C1-H22 | 1.092 |
| C1-H23 | 1.086 |
| C3-H24 | 1.088 |
| C3-H25 | 1.092 |
| C3-H26 | 1.092 |
| C4-H27 | 1.090 |
| C4-H28 | 1.088 |
| C4-H29 | 1.094 |
| C8-H30 | 1.091 |
| C9-H31 | 1.090 |
| C9-H32 | 1.092 |
| C10-H33 | 1.091 |
| C10-H34 | 1.090 |
| C11-H35 | 1.087 |
| C12-H36 | 1.088 |
| C12-H37 | 1.090 |
| C13-H38 | 1.088 |
| C13-H39 | 1.091 |
| C14-H40 | 1.086 |
| C15-H41 | 1.089 |
| C16-H42 | 1.091 |
| C16-H43 | 1.092 |
| C17-H44 | 1.091 |
| C17-H45 | 1.095 |
| C18-H46 | 1.094 |
| C18-H47 | 1.091 |
| C19-H48 | 1.091 |
| C19-H49 | 1.095 |
| C20-H50 | 1.090 |
| C20-H51 | 1.092 |

| angle | value (degrees) |
| --- | --- |
| C1-Si2-C3 | 113.3 |
| C1-Si2-C4 | 104.6 |
| C1-Si2-N5 | 111.6 |
| C3-Si2-C4 | 107.7 |
| C3-Si2-N5 | 109.4 |
| C4-Si2-N5 | 110.0 |
| Si2-N5-C6 | 111.1 |
| Si2-N5-C15 | 127.2 |
| C6-N5-C15 | 121.2 |
| N5-C6-O7 | 118.9 |
| N5-C6-C8 | 121.0 |
| O7-C6-C8 | 120.1 |
| C6-C8-C9 | 109.9 |
| C6-C8-C14 | 110.6 |